**Acidities, calculated (isolated molecules, 298.15 K, ±2 kJ/mol)**

C#CC1NCCC1C=O

ion formed	atom	deprotonation enthalpy (kJ/mol)
C#CC1NCC[C-]1C=O	C	1501.0
[C-]#CC1NCCC1C=O	C	1545.0
C#CC1[N-]CCC1C=O	N	1564.9

C#CC1NCCC1F

ion formed	atom	deprotonation enthalpy (kJ/mol)
[C-]#CC1NCCC1F	C	1551.2
C#CC1[N-]CCC1F	N	1593.0

C#CC1OCCS1

ion formed	atom	deprotonation enthalpy (kJ/mol)
[C-]#CC1OCCS1	C	1548.9

C#CC1SCCC(C)S1

ion formed	atom	deprotonation enthalpy (kJ/mol)
[C-]#CC1SCCC(C)S1	C	1532.9

C#CC1SCCCC1N

ion formed	atom	deprotonation enthalpy (kJ/mol)
[C-]#CC1SCCCC1N	C	1543.7
C#CC1SCCCC1[NH-]	N	1612.7

C#CC=CC1CCCC1

ion formed	atom	deprotonation enthalpy (kJ/mol)
[C-]#CC=CC1CCCC1	C	1562.5

C#CCC(=O)C1([N+](=O)[O-])OCC(Cl)c2nc(C(C)=O)ccc21

ion formed	atom	deprotonation enthalpy (kJ/mol)
C#C[CH-]C(=O)C1([N+](=O)[O-])OCC(Cl)c2nc(C(C)=O)ccc21	C	1369.0
C#CCC(=O)C1([N+](=O)[O-])OCC(Cl)c2nc(C([CH2-])=O)ccc21	C	1468.6
[C-]#CCC(=O)C1([N+](=O)[O-])OCC(Cl)c2nc(C(C)=O)ccc21	C	1490.8

C#CCC(C)(C)c1cc(N(C)C)c2ccccc2c1O

ion formed	atom	deprotonation enthalpy (kJ/mol)
C#CCC(C)(C)c1cc(N(C)C)c2ccccc2c1[O-]	O	1402.2
[C-]#CCC(C)(C)c1cc(N(C)C)c2ccccc2c1O	C	1517.4

C#CCC(C)(CN)n1nc(N)c([Si](C)(C)C)n1

ion formed	atom	deprotonation enthalpy (kJ/mol)
C#CCC(C)(CN)n1nc([NH-])c([Si](C)(C)C)n1	N	1499.8
[C-]#CCC(C)(CN)n1nc(N)c([Si](C)(C)C)n1	C	1557.9
C#CCC(C)(C[NH-])n1nc(N)c([Si](C)(C)C)n1	N	1603.4